## Proton affinities of CC(=O)c1cc(NS(=O)(=O)C2CCNC2)cc2ccncc12 (computed, gas phase, 298.15 K, ±3 kJ/mol)

ion formed	atom	proton affinity (kJ/mol)
CC(=O)c1cc(NS(=O)(=O)C2CCNC2)cc2cc[nH+]cc12	N	994
CC(=O)c1cc(NS(=O)(=O)C2CC[NH2+]C2)cc2ccncc12	N	951
CC(=[OH+])c1cc(NS(=O)(=O)C2CCNC2)cc2ccncc12	O	868